Calculated geometry of O[C@]1(Cl)C[C@@H](OC(F)(F)F)CCc2ccccc21, C12H12ClF3O2 (gas phase, Å, at the energy minimum):

Rotational constants (GHz): 0.690, 0.226, 0.188

30
C12H12ClF3O2
H 0.7803 1.3778 1.2648
H 1.1682 -3.3035 -0.6723
F -2.9404 2.1635 3.7028
C 3.3710 -0.9153 -1.5725
H -0.3202 -0.9754 1.7289
C 1.2108 0.0711 -1.0345
H -2.0804 1.0487 0.2905
C -1.0909 -0.7079 1.0064
H 2.9290 1.1773 -1.6497
F -3.8207 1.1327 2.0269
C 0.7031 -1.2155 -0.7597
O -1.6145 1.1851 2.3130
C -0.7565 -1.3567 -0.3354
C 2.5402 0.1896 -1.4388
H -2.0356 -1.1244 1.3507
H -1.4250 -1.2189 -2.1350
Cl -1.1907 -3.1182 -0.1329
O -1.6243 -0.8167 -1.2843
C -0.0318 1.6012 0.5698
C 0.4143 1.3406 -0.8701
H 3.4971 -3.0506 -1.3812
C 1.5473 -2.3179 -0.8869
H 4.3965 -0.7875 -1.8886
H -0.4593 1.3367 -1.5227
C -2.7636 1.8495 2.4321
H -0.2810 2.6561 0.6852
C -1.2552 0.8020 0.9575
C 2.8705 -2.1753 -1.2894
H 1.0458 2.1688 -1.1885
F -2.7837 2.9831 1.7143